# Reaction enthalpies from bond strengths (calculated, gas phase, 298.15 K, bond dissociation enthalpies in kcal/mol, ±0.6 kcal/mol)

COc1ccc(PCCF)cc1 + N -> CON + FCCPc1ccccc1
Broken: O-C in COc1ccc(PCCF)cc1 102.2, N-H in N 107.2
Formed: O-N in CON 55.3, C-H in FCCPc1ccccc1 112.8
ΔH = 209.4 - 168.1 = 41.3 kcal/mol